# Computed isomers (gas phase, 298.15 K)

## C9H19NO2Si (±0.2 kcal/mol)

{"isomer": "COC(=O)CN(C)/C=C\\[Si](C)(C)C", "delta_h_relative_to_the_lowest_isomer_listed_kcal_per_mol": 5.2}
{"isomer": "COC(=O)CN(C)/C=C/[Si](C)(C)C", "delta_h_relative_to_the_lowest_isomer_listed_kcal_per_mol": 0.0}

## C6H10BNO3 (±0.5 kcal/mol)

{"isomer": "CC(=O)N[C@H]1C=C(B(O)O)C1", "delta_h_relative_to_the_lowest_isomer_listed_kcal_per_mol": 12.5}
{"isomer": "CC(=O)NC1=C[C@H](B(O)O)C1", "delta_h_relative_to_the_lowest_isomer_listed_kcal_per_mol": 10.2}
{"isomer": "NC(=O)[C@H]1C[C@H]1/C=C/B(O)O", "delta_h_relative_to_the_lowest_isomer_listed_kcal_per_mol": 4.2}
{"isomer": "C=C(/C=C/B(O)O)NC(C)=O", "delta_h_relative_to_the_lowest_isomer_listed_kcal_per_mol": 0.0}

## C10H12ClNO (±0.2 kcal/mol)

{"isomer": "C/N=C(\\CCO)c1ccc(Cl)cc1", "delta_h_relative_to_the_lowest_isomer_listed_kcal_per_mol": 2.1}
{"isomer": "C/N=C(/CCO)c1ccc(Cl)cc1", "delta_h_relative_to_the_lowest_isomer_listed_kcal_per_mol": 0.0}

## C5H8FNO (±0.18 kcal/mol)

{"isomer": "N[C@H]1CC[C@@H](F)C1=O", "delta_h_relative_to_the_lowest_isomer_listed_kcal_per_mol": 0.4}
{"isomer": "N[C@H]1CC[C@H](F)C1=O", "delta_h_relative_to_the_lowest_isomer_listed_kcal_per_mol": 0.0}

## C8H8N2O4 (±0.6 kcal/mol)

{"isomer": "COc1cc(C(N)=O)ccc1[N+](=O)[O-]", "delta_h_relative_to_the_lowest_isomer_listed_kcal_per_mol": 17.8}
{"isomer": "CC(=O)Oc1cccc([N+](=O)[O-])c1N", "delta_h_relative_to_the_lowest_isomer_listed_kcal_per_mol": 6.4}
{"isomer": "NC(=O)c1ccc([N+](=O)[O-])cc1CO", "delta_h_relative_to_the_lowest_isomer_listed_kcal_per_mol": 5.1}
{"isomer": "NCc1cc(C(=O)O)cc([N+](=O)[O-])c1", "delta_h_relative_to_the_lowest_isomer_listed_kcal_per_mol": 3.3}
{"isomer": "CC(=O)Nc1cc([N+](=O)[O-])ccc1O", "delta_h_relative_to_the_lowest_isomer_listed_kcal_per_mol": 0.0}

## C2H2FN3O3S (±0.5 kcal/mol)

{"isomer": "NS(=O)(=O)c1onnc1F", "delta_h_relative_to_the_lowest_isomer_listed_kcal_per_mol": 17.9}
{"isomer": "NS(=O)(=O)c1nc(F)no1", "delta_h_relative_to_the_lowest_isomer_listed_kcal_per_mol": 0.0}